Bond lengths and angles of C=CCCC(=O)C[C@H](O)C(C)C (calculated, isolated molecules, atoms numbered as in the SMILES, hydrogens last)

| bond | length (Å) |
| --- | --- |
| C1=C2 | 1.333 |
| C2-C3 | 1.500 |
| C3-C4 | 1.523 |
| C4-C5 | 1.514 |
| C5=O6 | 1.216 |
| C5-C7 | 1.511 |
| C7-C8 | 1.521 |
| C8-O9 | 1.419 |
| C8-C10 | 1.526 |
| C10-C11 | 1.524 |
| C10-C12 | 1.525 |

| angle | value (degrees) |
| --- | --- |
| C1-C2-C3 | 126.0 |
| C2-C3-C4 | 115.0 |
| C3-C4-C5 | 115.8 |
| C4-C5-O6 | 120.4 |
| C4-C5-C7 | 118.1 |
| O6-C5-C7 | 121.5 |
| C5-C7-C8 | 112.7 |
| C7-C8-O9 | 110.6 |
| C7-C8-C10 | 113.0 |
| O9-C8-C10 | 108.2 |
| C8-C10-C11 | 110.0 |
| C8-C10-C12 | 112.6 |
| C11-C10-C12 | 110.5 |